**Calculated conformers (gas phase, atoms numbered as in the SMILES, hydrogens last, machine-learned potential, ±0.1 kcal/mol)**

**COC(=O)[C@H]1CCC(=O)[C@H](C=O)C1**

conformer	shape	energy above the lowest (kcal/mol)
1	C1-O2-C3-O4 1°; O2-C3-C5-C6 76°; C8-C10-C11-O12 -122°	0.00
2	C1-O2-C3-O4 -1°; O2-C3-C5-C6 167°; C8-C10-C11-O12 -123°	0.27
3	C1-O2-C3-O4 0°; O2-C3-C5-C6 -71°; C8-C10-C11-O12 -126°	1.17
4	C1-O2-C3-O4 0°; O2-C3-C5-C6 167°; C8-C10-C11-O12 -130°	1.55

**COC(=O)[C@H]1CCC(=O)[C@@H](C=O)C1**

conformer	shape	energy above the lowest (kcal/mol)
1	C1-O2-C3-O4 -1°; O2-C3-C5-C6 164°; C8-C10-C11-O12 129°	0.00
2	C1-O2-C3-O4 1°; O2-C3-C5-C6 86°; C8-C10-C11-O12 131°	0.35
3	C1-O2-C3-O4 1°; O2-C3-C5-C6 79°; C8-C10-C11-O12 -129°	0.50
4	C1-O2-C3-O4 0°; O2-C3-C5-C6 -65°; C8-C10-C11-O12 129°	0.64

**COC(=O)[C@H]1CCC(=O)[C@H](CN)C1**

conformer	shape	energy above the lowest (kcal/mol)
1	C1-O2-C3-O4 -1°; O2-C3-C5-C6 164°; C8-C10-C11-N12 63°; C10-C11-N12-H25 -57°	0.00
2	C1-O2-C3-O4 1°; O2-C3-C5-C6 105°; C8-C10-C11-N12 -60°; C10-C11-N12-H25 -165°	0.56
3	C1-O2-C3-O4 0°; O2-C3-C5-C6 -55°; C8-C10-C11-N12 63°; C10-C11-N12-H25 59°	0.73
4	C1-O2-C3-O4 -1°; O2-C3-C5-C6 165°; C8-C10-C11-N12 70°; C10-C11-N12-H25 -168°	0.78
5	C1-O2-C3-O4 1°; O2-C3-C5-C6 -56°; C8-C10-C11-N12 173°; C10-C11-N12-H25 -72°	1.01